## Computed conformers (isolated molecules, atoms numbered as in the SMILES, hydrogens last, ±0.1 kcal/mol)

### CC(C)(C)c1cccc(S(=O)(=O)NC[N+](=O)[O-])c1

conformer: shape | relative energy (kcal/mol)
- 1: C1-C2-C5-C6 179°; C8-C9-S10-O11 -22°; C9-S10-N13-C14 67°; S10-N13-C14-N15 -85°; N13-C14-N15-O16 -29° | 0.00
- 2: C1-C2-C5-C6 -2°; C8-C9-S10-O11 -27°; C9-S10-N13-C14 67°; S10-N13-C14-N15 -86°; N13-C14-N15-O16 -25° | 0.36
- 3: C1-C2-C5-C6 -1°; C8-C9-S10-O11 -169°; C9-S10-N13-C14 89°; S10-N13-C14-N15 77°; N13-C14-N15-O16 -159° | 3.17
- 4: C1-C2-C5-C6 -180°; C8-C9-S10-O11 -8°; C9-S10-N13-C14 -89°; S10-N13-C14-N15 -78°; N13-C14-N15-O16 160° | 3.25
- 5: C1-C2-C5-C6 -2°; C8-C9-S10-O11 -152°; C9-S10-N13-C14 -96°; S10-N13-C14-N15 -78°; N13-C14-N15-O16 162° | 3.35

### CC(=O)N[C@H]1NC[C@H](/C=C\c2nonc2C(F)(F)F)CO1

- 1: C1-C2-N4-C5 168°; C2-N4-C5-N6 61°; C7-C8-C9-C10 135°; C9-C10-C11-N12 96°; N14-C15-C16-F17 125°; N4 on C5 axial; C9 on C8 axial; hydrogen bond N6-H···O3 2.20 Å | 0.00
- 2: C1-C2-N4-C5 -175°; C2-N4-C5-N6 -48°; C7-C8-C9-C10 95°; C9-C10-C11-N12 -24°; N14-C15-C16-F17 2°; hydrogen bond N6-H···O3 2.06 Å | 0.29
- 3: C1-C2-N4-C5 177°; C2-N4-C5-N6 143°; C7-C8-C9-C10 152°; C9-C10-C11-N12 14°; N14-C15-C16-F17 -119°; N4 on C5 axial; C9 on C8 axial | 0.96
- 4: C1-C2-N4-C5 -177°; C2-N4-C5-N6 -47°; C7-C8-C9-C10 149°; C9-C10-C11-N12 16°; N14-C15-C16-F17 1°; hydrogen bond N6-H···O3 2.05 Å | 1.23
- 5: C1-C2-N4-C5 7°; C2-N4-C5-N6 168°; C7-C8-C9-C10 -73°; C9-C10-C11-N12 28°; N14-C15-C16-F17 -2°; N4 on C5 equatorial; C9 on C8 equatorial | 2.41

### CO[C@H]1NCC[C@@H]([C@H](N(C)C(F)(F)C(C)(C)C)[N+](=O)[O-])S1

- 1: C1-O2-C3-N4 164°; C6-C7-C8-N9 -55°; C7-C8-N9-C10 -51°; C8-N9-C11-F12 134°; N9-C11-C14-C15 61°; O2 on C3 equatorial; C8 on C7 equatorial | 0.00
- 2: C1-O2-C3-N4 166°; C6-C7-C8-N9 -60°; C7-C8-N9-C10 -42°; C8-N9-C11-F12 -22°; N9-C11-C14-C15 -63°; O2 on C3 equatorial; C8 on C7 equatorial | 0.07
- 3: C1-O2-C3-N4 166°; C6-C7-C8-N9 -51°; C7-C8-N9-C10 -58°; C8-N9-C11-F12 70°; N9-C11-C14-C15 47°; O2 on C3 equatorial; C8 on C7 equatorial | 1.11
- 4: C1-O2-C3-N4 60°; C6-C7-C8-N9 -150°; C7-C8-N9-C10 -46°; C8-N9-C11-F12 -31°; N9-C11-C14-C15 -62°; O2 on C3 axial; C8 on C7 axial | 4.49
- 5: C1-O2-C3-N4 -54°; C6-C7-C8-N9 -51°; C7-C8-N9-C10 -58°; C8-N9-C11-F12 69°; N9-C11-C14-C15 49° | 5.86

### CO[C@H]1NCC[C@@H]([C@@H](N(C)C(F)(F)C(C)(C)C)[N+](=O)[O-])S1

- 1: C1-O2-C3-N4 162°; C6-C7-C8-N9 -173°; C7-C8-N9-C10 31°; C8-N9-C11-F12 134°; N9-C11-C14-C15 -179°; O2 on C3 axial; C8 on C7 axial | 0.00
- 2: C1-O2-C3-N4 159°; C6-C7-C8-N9 -174°; C7-C8-N9-C10 40°; C8-N9-C11-F12 -127°; N9-C11-C14-C15 -61° | 2.30
- 3: C1-O2-C3-N4 -62°; C6-C7-C8-N9 -176°; C7-C8-N9-C10 36°; C8-N9-C11-F12 25°; N9-C11-C14-C15 -178°; O2 on C3 equatorial; C8 on C7 equatorial | 3.29
- 4: C1-O2-C3-N4 65°; C6-C7-C8-N9 -173°; C7-C8-N9-C10 29°; C8-N9-C11-F12 -31°; N9-C11-C14-C15 -77°; O2 on C3 axial; C8 on C7 axial | 3.47
- 5: C1-O2-C3-N4 63°; C6-C7-C8-N9 174°; C7-C8-N9-C10 -148°; C8-N9-C11-F12 75°; N9-C11-C14-C15 164° | 6.87

### CN(C)/C=C/[C@H]1C[C@H]1CCO

- 1: C1-N2-C4-C5 -8°; C4-C5-C6-C7 154°; C7-C8-C9-C10 155°; C8-C9-C10-O11 -74°; C9-C10-O11-H28 38° | 0.00
- 2: C1-N2-C4-C5 -9°; C4-C5-C6-C7 25°; C7-C8-C9-C10 -88°; C8-C9-C10-O11 63°; C9-C10-O11-H28 -50° | 1.34
- 3: C1-N2-C4-C5 -9°; C4-C5-C6-C7 148°; C7-C8-C9-C10 151°; C8-C9-C10-O11 -178°; C9-C10-O11-H28 -60° | 1.68
- 4: C1-N2-C4-C5 -9°; C4-C5-C6-C7 12°; C7-C8-C9-C10 161°; C8-C9-C10-O11 -61°; C9-C10-O11-H28 -32° | 1.82
- 5: C1-N2-C4-C5 9°; C4-C5-C6-C7 16°; C7-C8-C9-C10 161°; C8-C9-C10-O11 -61°; C9-C10-O11-H28 -31° | 1.89

### CN(C)/C=C/[C@H]1C[C@@H]1CCO

- 1: C1-N2-C4-C5 -145°; C4-C5-C6-C7 -102°; C7-C8-C9-C10 -157°; C8-C9-C10-O11 63°; C9-C10-O11-H28 -52° | 0.00
- 2: C1-N2-C4-C5 -146°; C4-C5-C6-C7 24°; C7-C8-C9-C10 -159°; C8-C9-C10-O11 61°; C9-C10-O11-H28 -51° | 0.48
- 3: C1-N2-C4-C5 9°; C4-C5-C6-C7 -101°; C7-C8-C9-C10 86°; C8-C9-C10-O11 -64°; C9-C10-O11-H28 51° | 0.78
- 4: C1-N2-C4-C5 9°; C4-C5-C6-C7 -90°; C7-C8-C9-C10 -144°; C8-C9-C10-O11 -58°; C9-C10-O11-H28 71° | 1.28
- 5: C1-N2-C4-C5 9°; C4-C5-C6-C7 -100°; C7-C8-C9-C10 -154°; C8-C9-C10-O11 -178°; C9-C10-O11-H28 -63° | 1.48